# Calculated conformers (isolated molecules, atoms numbered as in the SMILES, hydrogens last, from a machine-learned potential, ±0.1 kcal/mol)

## O=C(O)C[P@H]C1CCC1

| conformer | shape | ΔE (kcal/mol) |
| --- | --- | --- |
| 1 | O1-C2-O3-H10 0°; O1-C2-C4-P5 -99°; C2-C4-P5-C6 44°; C4-P5-C6-C7 -70° | 0.00 |
| 2 | O1-C2-O3-H10 0°; O1-C2-C4-P5 77°; C2-C4-P5-C6 49°; C4-P5-C6-C7 176° | 0.32 |
| 3 | O1-C2-O3-H10 -1°; O1-C2-C4-P5 82°; C2-C4-P5-C6 -75°; C4-P5-C6-C7 -51° | 0.59 |
| 4 | O1-C2-O3-H10 0°; O1-C2-C4-P5 -105°; C2-C4-P5-C6 -85°; C4-P5-C6-C7 -51° | 1.12 |
| 5 | O1-C2-O3-H10 -1°; O1-C2-C4-P5 108°; C2-C4-P5-C6 176°; C4-P5-C6-C7 -161° | 1.48 |

## c1ccc(C[C@H]2N[C@H]2Cc2ccccc2)cc1

| conformer | shape | ΔE (kcal/mol) |
| --- | --- | --- |
| 1 | C3-C4-C5-C6 -76°; C4-C5-C6-N7 83°; N7-C8-C9-C10 -83°; C8-C9-C10-C11 70° | 0.00 |
| 2 | C3-C4-C5-C6 -81°; C4-C5-C6-N7 -160°; N7-C8-C9-C10 -83°; C8-C9-C10-C11 -105° | 0.17 |
| 3 | C3-C4-C5-C6 106°; C4-C5-C6-N7 83°; N7-C8-C9-C10 155°; C8-C9-C10-C11 73° | 0.22 |
| 4 | C3-C4-C5-C6 145°; C4-C5-C6-N7 -145°; N7-C8-C9-C10 180°; C8-C9-C10-C11 -98° | 0.30 |
| 5 | C3-C4-C5-C6 -105°; C4-C5-C6-N7 176°; N7-C8-C9-C10 149°; C8-C9-C10-C11 49° | 0.49 |

## c1ccc(C[C@H]2N[C@@H]2Cc2ccccc2)cc1

| conformer | shape | ΔE (kcal/mol) |
| --- | --- | --- |
| 1 | C3-C4-C5-C6 -115°; C4-C5-C6-N7 -165°; N7-C8-C9-C10 -154°; C8-C9-C10-C11 97° | 0.00 |
| 2 | C3-C4-C5-C6 -99°; C4-C5-C6-N7 -162°; N7-C8-C9-C10 -155°; C8-C9-C10-C11 -84° | 0.00 |
| 3 | C3-C4-C5-C6 -98°; C4-C5-C6-N7 -161°; N7-C8-C9-C10 -164°; C8-C9-C10-C11 -95° | 0.15 |
| 4 | C3-C4-C5-C6 95°; C4-C5-C6-N7 -159°; N7-C8-C9-C10 -44°; C8-C9-C10-C11 89° | 0.36 |
| 5 | C3-C4-C5-C6 84°; C4-C5-C6-N7 -161°; N7-C8-C9-C10 -45°; C8-C9-C10-C11 -89° | 0.38 |

## CC#CC1=C[C@H]1CO

| conformer | shape | ΔE (kcal/mol) |
| --- | --- | --- |
| 1 | C5-C6-C7-O8 146°; C6-C7-O8-H16 -55° | 0.00 |
| 2 | C5-C6-C7-O8 -87°; C6-C7-O8-H16 56° | 0.48 |
| 3 | C5-C6-C7-O8 36°; C6-C7-O8-H16 -37° | 0.75 |
| 4 | C5-C6-C7-O8 -85°; C6-C7-O8-H16 -172° | 1.07 |

16
CC#CC1=C[C@H]1CO conformer 1, 0.00 kcal/mol
C 3.338 1.134 0.370
C 2.106 0.380 0.175
C 1.095 -0.267 0.019
C -0.103 -0.957 -0.177
C -0.839 -2.026 -0.099
C -1.520 -0.829 -0.697
C -2.527 -0.030 0.086
O -2.472 1.354 -0.233
H 4.098 0.807 -0.338
H 3.723 0.982 1.376
H 3.168 2.198 0.223
H -0.931 -3.062 0.170
H -1.662 -0.790 -1.774
H -3.542 -0.343 -0.157
H -2.364 -0.194 1.156
H -1.567 1.643 -0.099

16
CC#CC1=C[C@H]1CO conformer 2, 0.48 kcal/mol
C -1.127 1.098 3.446
C -0.931 0.615 2.086
C -0.784 0.217 0.953
C -0.575 -0.255 -0.345
C -0.976 -0.444 -1.568
C 0.387 -0.995 -1.245
C 1.629 -0.319 -1.759
O 1.985 -0.763 -3.062
H -1.720 0.387 4.020
H -1.652 2.051 3.442
H -0.172 1.231 3.951
H -1.751 -0.345 -2.304
H 0.489 -2.070 -1.112
H 1.484 0.766 -1.739
H 2.485 -0.559 -1.130
H 1.228 -0.615 -3.633

16
CC#CC1=C[C@H]1CO conformer 3, 0.75 kcal/mol
C 3.062 -0.712 1.809
C 1.979 -0.493 0.860
C 1.080 -0.317 0.070
C 0.027 -0.071 -0.814
C -0.675 -0.382 -1.869
C -1.088 0.878 -1.169
C -2.352 0.938 -0.337
O -2.617 -0.259 0.363
H 3.854 0.019 1.657
H 3.486 -1.707 1.689
H 2.700 -0.612 2.831
H -0.827 -1.044 -2.702
H -0.826 1.834 -1.620
H -2.258 1.721 0.416
H -3.195 1.200 -0.987
H -2.352 -0.994 -0.197

16
CC#CC1=C[C@H]1CO conformer 4, 1.07 kcal/mol
C -2.076 1.545 2.769
C -1.176 0.779 1.915
C -0.431 0.131 1.217
C 0.440 -0.574 0.383
C 1.067 -1.659 0.033
C 1.346 -0.460 -0.821
C 0.764 -0.351 -2.200
O 1.632 -1.040 -3.096
H -1.634 1.692 3.753
H -3.021 1.021 2.896
H -2.280 2.523 2.336
H 1.284 -2.696 0.205
H 2.300 0.049 -0.703
H 0.679 0.701 -2.489
H -0.235 -0.795 -2.205
H 1.342 -0.865 -3.992